Conformers of C=CC[C@H]1C[C@H]1/C=C\CN (computed, isolated molecules, atoms numbered as in the SMILES, hydrogens last, machine-learned potential, ±0.1 kcal/mol)

conformer: shape, ΔE (kcal/mol)
1: C1-C2-C3-C4 2°; C2-C3-C4-C5 -158°; C5-C6-C7-C8 -179°; C7-C8-C9-N10 -124°; C8-C9-N10-H24 65°, 0.00
2: C1-C2-C3-C4 -119°; C2-C3-C4-C5 -150°; C5-C6-C7-C8 -152°; C7-C8-C9-N10 -116°; C8-C9-N10-H24 -61°, 0.25
3: C1-C2-C3-C4 5°; C2-C3-C4-C5 -156°; C5-C6-C7-C8 -62°; C7-C8-C9-N10 129°; C8-C9-N10-H24 177°, 1.12
4: C1-C2-C3-C4 121°; C2-C3-C4-C5 84°; C5-C6-C7-C8 149°; C7-C8-C9-N10 -132°; C8-C9-N10-H24 65°, 1.16
5: C1-C2-C3-C4 -4°; C2-C3-C4-C5 84°; C5-C6-C7-C8 152°; C7-C8-C9-N10 -130°; C8-C9-N10-H24 65°, 1.36